# Enthalpies of isomers of C12H12FN (computed, gas phase, 298.15 K, ±0.2 kcal/mol)

isomer,enthalpy above the lowest of these (kcal/mol)
C=CC/N=C\C=C/c1ccc(F)cc1,6.1
C=CC/N=C\C=C\c1ccc(F)cc1,3.2
C=CC/N=C/C=C\c1ccc(F)cc1,3.0
C=CC/N=C/C=C/c1ccc(F)cc1,0.0